Computed isomers (gas phase, 298.15 K)

C14H17NO (±0.7 kcal/mol):

isomer	ΔH relative to the lowest isomer listed (kcal/mol)
CC(=O)c1c[nH]c2cc(C(C)(C)C)ccc12	0.0
CC(=O)c1ccc2c(C(C)(C)C)c[nH]c2c1	0.2
CC(C)(C)c1ccc2ccc(CO)nc2c1	3.0
COc1ccc2ccc(C(C)(C)C)cc2n1	4.5
CC(C)(C)c1ccc(-c2ccc(N)cc2)o1	12.3

C9H7BrO3S (±0.6 kcal/mol):

isomer	ΔH relative to the lowest isomer listed (kcal/mol)
CS(=O)(=O)c1ccc2cc(Br)oc2c1	0.0
CS(=O)(=O)c1cc2ccc(Br)cc2o1	2.2

C14H13N3 (±0.3 kcal/mol):

isomer	ΔH relative to the lowest isomer listed (kcal/mol)
C(=C\[C@H]1Cc2ccncc2C1)/c1cncnc1	0.0
C(=C/[C@H]1Cc2ccncc2C1)/c1cncnc1	1.7

C8H10O2 (±0.2 kcal/mol):

isomer	ΔH relative to the lowest isomer listed (kcal/mol)
C=CC(=C)/C=C/C(=O)OC	0.0
C=CC(=C)/C=C\C(=O)OC	4.6

C13H16F3N (±0.7 kcal/mol):

isomer	ΔH relative to the lowest isomer listed (kcal/mol)
Nc1ccc([C@@H]2CC[C@@H](C(F)(F)F)CC2)cc1	0.0
FC(F)(F)[C@H]1CCC[C@@H](Cc2ccccc2)N1	8.9
FC(F)(F)c1cccc(NC2CCCCC2)c1	9.4
FC(F)(F)C1CCN(Cc2ccccc2)CC1	14.6
CN(C)c1cccc2c1CC[C@H](C(F)(F)F)C2	14.6
NC[C@H]1CC[C@H](c2ccc(C(F)(F)F)cc2)C1	14.8
C/N=C(\CC(C)C)c1ccc(C(F)(F)F)cc1	23.2
C=C(C)[C@H](CN)Cc1ccc(C(F)(F)F)cc1	25.9
C=CCC[C@H](CN)c1ccc(C(F)(F)F)cc1	29.3
N[C@H](Cc1ccc(C(F)(F)F)cc1)C1CCC1	30.4
CC(C)(C)[C@H]1N[C@@H]1c1ccc(C(F)(F)F)cc1	32.1
NC[C@H](CC1CC1)c1ccc(C(F)(F)F)cc1	35.8

C11H11F3O (±0.7 kcal/mol):

isomer	ΔH relative to the lowest isomer listed (kcal/mol)
Cc1ccc([C@H]2C[C@@H]2OC(F)(F)F)cc1	0.0
CC[C@H]1O[C@@H]1c1ccc(C(F)(F)F)cc1	3.0

C8H7BrO2S (±0.5 kcal/mol):

isomer	ΔH relative to the lowest isomer listed (kcal/mol)
CSc1cccc(Br)c1C(=O)O	0.0
O=C(OCS)c1cccc(Br)c1	2.1
O=C(OCBr)c1cccc(S)c1	2.7
O=C(/C=C(\O)c1cccs1)CBr	12.4
O=C(CBr)C(=O)Cc1cccs1	21.5

C4H9NO3S2 (±0.2 kcal/mol):

isomer	ΔH relative to the lowest isomer listed (kcal/mol)
C[S@](=O)/C=N/CS(C)(=O)=O	0.0
C[S@](=O)/C=N\CS(C)(=O)=O	0.1